**Electron affinities of radicals, calculated (gas phase, 298.15 K, ±0.6 kcal/mol)**

{"radical": "[O]Cc1ccc2cc([N+](=O)[O-])oc2c1", "anion": "O=[N+]([O-])c1cc2ccc(C[O-])cc2o1", "electron_affinity_kcal_per_mol": 61.3}
{"radical": "[O]c1ccc2cc([N+](=O)[O-])oc2c1", "anion": "O=[N+]([O-])c1cc2ccc([O-])cc2o1", "electron_affinity_kcal_per_mol": 72.1}